**Calculated conformers (gas phase, atoms numbered as in the SMILES, hydrogens last, ±0.1 kcal/mol)**

O/N=C\[C@H]1CCSC[C@H](O)C1:

conformer	shape	relative energy (kcal/mol)
1	H12-O1-N2-C3 177°; N2-C3-C4-C5 71°; C8-C9-O10-H22 -42°	0.00
2	H12-O1-N2-C3 177°; N2-C3-C4-C5 81°; C8-C9-O10-H22 -49°	0.40
3	H12-O1-N2-C3 -180°; N2-C3-C4-C5 -71°; C8-C9-O10-H22 -44°	1.30
4	H12-O1-N2-C3 180°; N2-C3-C4-C5 -69°; C8-C9-O10-H22 172°	2.12
5	H12-O1-N2-C3 -180°; N2-C3-C4-C5 -73°; C8-C9-O10-H22 176°	3.02

O/N=C\[C@H]1CCc2cc(C(F)(F)F)c([C@@H](O)c3nnon3)cc21:

conformer	shape	relative energy (kcal/mol)
1	H24-O1-N2-C3 178°; N2-C3-C4-C5 78°; C8-C9-C10-F11 -128°; C9-C14-C15-O16 148°; C14-C15-O16-H33 -179°	0.00
2	H24-O1-N2-C3 178°; N2-C3-C4-C5 84°; C8-C9-C10-F11 113°; C9-C14-C15-O16 150°; C14-C15-O16-H33 -176°	0.03
3	H24-O1-N2-C3 178°; N2-C3-C4-C5 78°; C8-C9-C10-F11 117°; C9-C14-C15-O16 133°; C14-C15-O16-H33 162°	0.95
4	H24-O1-N2-C3 -178°; N2-C3-C4-C5 -55°; C8-C9-C10-F11 114°; C9-C14-C15-O16 146°; C14-C15-O16-H33 -173°	2.11
5	H24-O1-N2-C3 -177°; N2-C3-C4-C5 -67°; C8-C9-C10-F11 -125°; C9-C14-C15-O16 134°; C14-C15-O16-H33 163°	2.16